Reaction energies, calculated (isolated molecules, 298.15 K, ±0.8 kcal/mol):

reaction	type	reaction enthalpy (kcal/mol)	ΔG (kcal/mol)
C=CC1CCC(=O)C(NC(C)=O)C1 + hydrogen chloride (Cl) = CC(=O)NC1CC(C(C)Cl)CCC1=O	addition of hydrogen chloride to the C=C bond	-17.4	-6.2